# Dissociation curves of N=CCO and CNC, H···N (computed, gas phase, molecules kept rigid in the shapes that they have in contact, zero with the same shapes far apart, machine-learned potential, ±0.1 kcal/mol)

{"distance_angstrom": 1.43, "interaction_energy_kcal_per_mol": -3.5}
{"distance_angstrom": 1.63, "interaction_energy_kcal_per_mol": -9.5}
{"distance_angstrom": 1.83, "interaction_energy_kcal_per_mol": -10.8}
{"distance_angstrom": 2.03, "interaction_energy_kcal_per_mol": -10.0}
{"distance_angstrom": 2.23, "interaction_energy_kcal_per_mol": -8.6}
{"distance_angstrom": 2.53, "interaction_energy_kcal_per_mol": -6.3}
{"distance_angstrom": 2.83, "interaction_energy_kcal_per_mol": -4.4}
{"distance_angstrom": 3.33, "interaction_energy_kcal_per_mol": -2.3}
{"distance_angstrom": 3.83, "interaction_energy_kcal_per_mol": -1.1}
{"distance_angstrom": 4.83, "interaction_energy_kcal_per_mol": -0.3}
{"distance_angstrom": 5.83, "interaction_energy_kcal_per_mol": -0.1}
{"distance_angstrom": 7.83, "interaction_energy_kcal_per_mol": 0.0}